Geometry and vibrations, computed (gas phase, Å, at the energy minimum)

**CO/C(=C/S)C1CC1, C6H10OS**

18
CO/C(=C/S)C1CC1 C6H10OS
C 1.151 -0.525 2.095
O 0.086 -0.304 1.190
C 0.403 0.075 -0.073
C 1.670 0.247 -0.498
S 2.058 0.873 -2.100
C -0.804 0.273 -0.893
C -2.042 0.867 -0.266
C -2.023 -0.581 -0.641
H 0.690 -0.808 3.035
H 1.741 0.382 2.232
H 1.799 -1.330 1.746
H 2.503 0.090 0.167
H 2.515 -0.263 -2.644
H -0.599 0.542 -1.916
H -1.989 1.104 0.785
H -2.616 1.549 -0.874
H -1.958 -1.297 0.162
H -2.583 -0.894 -1.508

Vibrational wavenumbers, cm⁻¹: 58, 116, 170, 173, 190, 218, 288, 297, 322, 488, 552, 652, 709, 772, 799, 842, 915, 923, 942, 963, 1023, 1058, 1085, 1143, 1151, 1183, 1211, 1212, 1229, 1257, 1336, 1426, 1467, 1483, 1504, 1506, 1518, 1660, 2670, 3027, 3098, 3154, 3158, 3158, 3218, 3222, 3244, 3257
Zero-point energy: 389 kJ/mol
Entropy at 298.15 K (vibrations below 60 cm^-1 counted as 60): 394.9 J/(mol K)
Rotational constants (GHz): 2.049, 1.298, 0.857

**CC(C)(C)CC(=O)CC(F)(F)F, C8H13F3O**

25
CC(C)(C)CC(=O)CC(F)(F)F C8H13F3O
C 0.427 -1.830 1.621
C -0.390 -1.178 0.506
C -0.516 -2.163 -0.655
C -1.772 -0.823 1.053
C 0.369 0.082 0.075
C -0.210 0.906 -1.049
O -1.277 0.691 -1.574
C 0.638 2.060 -1.586
C 1.227 2.980 -0.550
F 1.734 4.076 -1.123
F 0.305 3.382 0.334
F 2.219 2.409 0.147
H 1.425 -2.102 1.272
H 0.538 -1.155 2.472
H -0.067 -2.736 1.971
H 0.467 -2.424 -1.051
H -1.118 -1.750 -1.461
H -0.991 -3.083 -0.311
H -2.404 -0.386 0.285
H -1.688 -0.114 1.880
H -2.261 -1.721 1.433
H 1.393 -0.179 -0.213
H 0.481 0.751 0.934
H 0.006 2.653 -2.242
H 1.466 1.654 -2.169

Vibrational wavenumbers, cm⁻¹: 28, 37, 85, 114, 121, 182, 227, 250, 260, 284, 312, 336, 345, 382, 402, 407, 441, 479, 531, 544, 655, 680, 781, 824, 844, 889, 949, 949, 958, 965, 969, 1052, 1058, 1089, 1157, 1189, 1213, 1254, 1291, 1298, 1303, 1329, 1380, 1398, 1402, 1403, 1429, 1444, 1464, 1486, 1494, 1499, 1512, 1518, 1531, 1775, 3017, 3023, 3028, 3032, 3057, 3076, 3095, 3097, 3099, 3107, 3136, 3142, 3149
Zero-point energy: 534 kJ/mol
Entropy at 298.15 K (vibrations below 60 cm^-1 counted as 60): 471.9 J/(mol K)
Rotational constants (GHz): 1.714, 0.485, 0.447

**O=C(O)CCC(=O)[C@H](O)CCl, C6H9ClO4**

20
O=C(O)CCC(=O)[C@H](O)CCl C6H9ClO4
O 2.002 0.520 -0.309
C 1.731 0.416 -1.478
O 2.666 0.252 -2.429
C 0.343 0.465 -2.055
C -0.691 0.554 -0.954
C -0.699 -0.700 -0.114
O -0.261 -1.756 -0.512
C -1.242 -0.606 1.304
O -2.066 0.531 1.409
C -0.039 -0.532 2.232
Cl -0.601 -0.394 3.923
H 3.518 0.230 -1.975
H 0.288 1.325 -2.723
H 0.204 -0.426 -2.665
H -0.520 1.412 -0.308
H -1.695 0.677 -1.365
H -1.797 -1.525 1.507
H -2.269 0.652 2.342
H 0.559 -1.434 2.153
H 0.569 0.342 2.018

Vibrational wavenumbers, cm⁻¹: 33, 40, 54, 94, 108, 158, 220, 243, 257, 300, 366, 415, 473, 507, 542, 554, 608, 646, 674, 755, 792, 835, 882, 953, 992, 1032, 1069, 1132, 1156, 1171, 1206, 1221, 1245, 1269, 1292, 1324, 1375, 1396, 1422, 1435, 1453, 1462, 1479, 1776, 1807, 3048, 3063, 3076, 3104, 3119, 3130, 3177, 3772, 3796
Zero-point energy: 404 kJ/mol
Entropy at 298.15 K (vibrations below 60 cm^-1 counted as 60): 458.5 J/(mol K)
Rotational constants (GHz): 1.781, 0.473, 0.425